Reaction enthalpies from bond strengths, calculated (isolated molecules, 298.15 K, bond dissociation enthalpies in kcal/mol, from a machine-learned potential, ±0.5 kcal/mol)

O=C(CO)C(O)CCO + N -> NCC(=O)C(O)CCO + O: ΔH -2.4 kcal/mol
  broken: C-O in O=C(CO)C(O)CCO 89.7, N-H in N 107.2
  formed: C-N in NCC(=O)C(O)CCO 80.7, O-H in O 118.6